## Isomers, calculated (isolated molecules, 298.15 K)

### C5H7N7O2 (±3 kJ/mol)

isomer: ΔH relative to the lowest isomer listed (kJ/mol)
O[C@@H](OCc1nc[nH]n1)n1cnnn1: 0.0
C[C@@H](NN)OC(=O)c1nnn(C#N)n1: 134.0

### C7H13NO2 (±1.9 kJ/mol)

CC(=O)O/C=C/CN(C)C: 0.0
CN(C)[C@@H]1CO[C@@H](C=O)C1: 42.6
CC#CC[C@@H](O)[C@H](O)CN: 75.5

### C7H16NP (±0.8 kJ/mol)

CN(C)[C@@H]1C[C@H]1P(C)C: 0.0
CN(C)[C@@H]1C[C@@H]1P(C)C: 9.1

### C10H16N4O (±1 kJ/mol)

NCc1nc2c([nH]1)[C@@H](CN)[C@H](C=O)CC2: 0.0
NCc1nc2c([nH]1)[C@@H](CN)[C@@H](C=O)CC2: 6.9

### C11H7N3S (±1 kJ/mol)

C#Cc1ccccc1/C=N/c1csnn1: 0.0
C#Cc1ccccc1/C=N\c1csnn1: 28.5

### C16H11BrN2O (±4 kJ/mol)

O=C(Nc1ccc2c(Br)cccc2c1)c1ccccn1: 0.0
CC(=O)c1cc(/C(C#Cc2ccccc2)=C/Br)cnn1: 379.6

### C5H9NO3 (±0.8 kJ/mol)

CC(=O)OC/C(C)=N/O: 0.0
CC(=O)OC/C(C)=N\O: 0.6

### C9H16O2 (±0.9 kJ/mol)

COC(=O)C/C=C/CC(C)C: 0.0
COC(=O)C/C=C\CC(C)C: 3.8